## Reaction enthalpies from bond strengths, computed (isolated molecules, 298.15 K, bond dissociation enthalpies in kcal/mol, from a machine-learned potential, ±0.6 kcal/mol)

C[Si](C)(C)C1C(=O)NC(=O)C1CC(=O)O + water (O) -> O=C(O)CO + C[Si](C)(C)C1CC(=O)NC1=O: ΔH 14.6 kcal/mol
  broken: C-C in C[Si](C)(C)C1C(=O)NC(=O)C1CC(=O)O 78.3, O-H in water (O) 118.6
  formed: C-O in O=C(O)CO 90.6, C-H in C[Si](C)(C)C1CC(=O)NC1=O 91.7